## Bonds broken and formed, computed (isolated molecules, 298.15 K, bond dissociation enthalpies in kcal/mol, machine-learned potential, ±0.6 kcal/mol)

CN(CCc1ccccc1)C(=O)CC(F)(F)F + ClCl (chlorine) → Cl (hydrogen chloride) + O=C(CC(F)(F)F)N(CCl)CCc1ccccc1
Broken: H-C in CN(CCc1ccccc1)C(=O)CC(F)(F)F 93.8, Cl-Cl in ClCl (chlorine) 57.8
Formed: H-Cl in Cl (hydrogen chloride) 103.0, C-Cl in O=C(CC(F)(F)F)N(CCl)CCc1ccccc1 77.8
ΔH = 151.6 - 180.8 = -29.2 kcal/mol

CN(CCc1ccccc1)C(=O)CC(N)=O + S (hydrogen sulfide) → CN(CCc1ccccc1)C(=O)CS + NC=O (formamide)
Broken: C-C in CN(CCc1ccccc1)C(=O)CC(N)=O 86.6, S-H in S (hydrogen sulfide) 90.9
Formed: C-S in CN(CCc1ccccc1)C(=O)CS 71.2, C-H in NC=O (formamide) 93.8
ΔH = 177.5 - 165.0 = 12.5 kcal/mol

CN(CCc1ccccc1)C(=O)CF + CCl (chloromethane) → Cc1ccccc1 (toluene) + CN(CCCl)C(=O)CF
Broken: C-C in CN(CCc1ccccc1)C(=O)CF 105.4, C-Cl in CCl (chloromethane) 83.6
Formed: C-C in Cc1ccccc1 (toluene) 103.0, C-Cl in CN(CCCl)C(=O)CF 85.7
ΔH = 189.0 - 188.7 = 0.3 kcal/mol

CN(CCc1ccccc1)C(=O)CN + O (water) → OCc1ccccc1 (benzyl alcohol) + CN(C)C(=O)CN
Broken: C-C in CN(CCc1ccccc1)C(=O)CN 71.6, O-H in O (water) 118.6
Formed: C-O in OCc1ccccc1 (benzyl alcohol) 81.3, C-H in CN(C)C(=O)CN 92.0
ΔH = 190.2 - 173.3 = 16.9 kcal/mol

CN(CCc1ccccc1)C(=O)CO + C (methane) → CCc1ccccc1 (ethylbenzene) + CN(C)C(=O)CO
Broken: C-C in CN(CCc1ccccc1)C(=O)CO 72.0, C-H in C (methane) 104.7
Formed: C-C in CCc1ccccc1 (ethylbenzene) 77.5, C-H in CN(C)C(=O)CO 92.8
ΔH = 176.7 - 170.3 = 6.4 kcal/mol

CN(CCl)C(=O)CBr + O (water) → OCCl + CNC(=O)CBr
Broken: C-N in CN(CCl)C(=O)CBr 89.8, O-H in O (water) 118.6
Formed: C-O in OCCl 94.6, N-H in CNC(=O)CBr 108.9
ΔH = 208.4 - 203.5 = 4.9 kcal/mol

CN(CCl)C(=O)CC(F)(F)F + CCl (chloromethane) → CN(C)C(=O)CC(F)(F)F + ClCCl (dichloromethane)
Broken: N-C in CN(CCl)C(=O)CC(F)(F)F 89.4, C-Cl in CCl (chloromethane) 83.6
Formed: N-C in CN(C)C(=O)CC(F)(F)F 88.4, C-Cl in ClCCl (dichloromethane) 78.8
ΔH = 173.0 - 167.2 = 5.8 kcal/mol